Computed geometry of CC(=O)CC(=O)O[C@@H](C)C[N+](=O)[O-], C7H11NO5 (gas phase, Å, at the energy minimum)

Rotational constants (GHz): 1.491, 0.426, 0.406

24
CC(=O)CC(=O)O[C@@H](C)C[N+](=O)[O-]
C 0.97 -2.44 0.60
O 0.07 -0.35 0.00
C -0.05 0.66 -0.88
C 0.42 -1.63 -0.54
H -0.58 -3.26 -1.53
O -2.04 -3.28 0.44
N -1.95 -2.30 -0.29
H -1.12 1.78 0.59
H -1.11 -1.63 -2.07
H 1.26 -3.43 0.25
O 0.10 0.54 -2.06
O -2.71 -1.34 -0.28
C 0.68 3.73 1.37
H -0.73 2.67 -0.88
C -0.80 -2.24 -1.23
C 0.89 2.51 0.51
C -0.35 1.95 -0.16
H 1.85 -1.94 1.01
H 0.24 -2.56 1.39
H 0.06 3.45 2.23
O 1.98 2.01 0.34
H 1.16 -1.48 -1.32
H 1.63 4.11 1.71
H 0.13 4.49 0.81